Effects of one substituent, calculated (isolated molecules, 298.15 K, from a machine-learned potential, ±0.5 kcal/mol):

Bond dissociation enthalpy:

substituent: molecule; product; bond dissociation enthalpy (kcal/mol)
4-(trifluoromethyl)phenyl: FC(F)(F)COCc1ccc(C(F)(F)F)cc1; FC(F)(F)CO[CH]c1ccc(C(F)(F)F)cc1 + [H]; 83.9
formyl: O=CCOCC(F)(F)F; O=C[CH]OCC(F)(F)F + [H]; 85.1
phenyl: FC(F)(F)COCc1ccccc1; FC(F)(F)CO[CH]c1ccccc1 + [H]; 85.1
4-methylphenyl: Cc1ccc(COCC(F)(F)F)cc1; Cc1ccc([CH]OCC(F)(F)F)cc1 + [H]; 85.3
cyano: N#CCOCC(F)(F)F; N#C[CH]OCC(F)(F)F + [H]; 88.6
methoxycarbonyl: COC(=O)COCC(F)(F)F; COC(=O)[CH]OCC(F)(F)F + [H]; 89.9
cyclopropyl: FC(F)(F)COCC1CC1; FC(F)(F)CO[CH]C1CC1 + [H]; 94.3
methylthio: CSCOCC(F)(F)F; CS[CH]OCC(F)(F)F + [H]; 94.7
nitro: O=[N+]([O-])COCC(F)(F)F; O=[N+]([O-])[CH]OCC(F)(F)F + [H]; 95.3
amino: NCOCC(F)(F)F; N[CH]OCC(F)(F)F + [H]; 95.5
acetamido: CC(=O)NCOCC(F)(F)F; CC(=O)N[CH]OCC(F)(F)F + [H]; 96.4
benzyl: FC(F)(F)COCCc1ccccc1; FC(F)(F)CO[CH]Cc1ccccc1 + [H]; 96.5
isopropyl: CC(C)COCC(F)(F)F; CC(C)[CH]OCC(F)(F)F + [H]; 96.6
2-oxopropyl: CC(=O)CCOCC(F)(F)F; CC(=O)C[CH]OCC(F)(F)F + [H]; 96.7
aminomethyl: NCCOCC(F)(F)F; NC[CH]OCC(F)(F)F + [H]; 96.8
chloro: FC(F)(F)COCCl; FC(F)(F)CO[CH]Cl + [H]; 97.0
H: COCC(F)(F)F; [CH2]OCC(F)(F)F + [H]; 97.4
bromo: FC(F)(F)COCBr; FC(F)(F)CO[CH]Br + [H]; 97.4
hydroxy: OCOCC(F)(F)F; O[CH]OCC(F)(F)F + [H]; 97.8
trifluoromethyl: FC(F)(F)COCC(F)(F)F; FC(F)(F)[CH]OCC(F)(F)F + [H]; 98.0

Deprotonation enthalpy:

substituent: molecule; product; deprotonation enthalpy (kcal/mol)
methylsulfonyl: C=CC(OC(=O)CC=O)S(C)(=O)=O; C=CC(OC(=O)[CH-]C=O)S(C)(=O)=O; 324.1
bromo: C=CC(Br)OC(=O)CC=O; C=CC(Br)OC(=O)[CH-]C=O; 327.4
hydroxy: C=CC(O)OC(=O)CC=O; C=CC(O)OC(=O)[CH-]C=O; 331.0
fluoromethyl: C=CC(CF)OC(=O)CC=O; C=CC(CF)OC(=O)[CH-]C=O; 332.4
2-oxopropyl: C=CC(CC(C)=O)OC(=O)CC=O; C=CC(CC(C)=O)OC(=O)[CH-]C=O; 332.6
methoxycarbonyl: C=CC(OC(=O)CC=O)C(=O)OC; C=CC(OC(=O)[CH-]C=O)C(=O)OC; 334.7
4-aminophenyl: C=CC(OC(=O)CC=O)c1ccc(N)cc1; C=CC(OC(=O)[CH-]C=O)c1ccc(N)cc1; 336.7
dimethylamino: C=CC(OC(=O)CC=O)N(C)C; C=CC(OC(=O)[CH-]C=O)N(C)C; 337.7
H: C=CCOC(=O)CC=O; C=CCOC(=O)[CH-]C=O; 338.0

Imine formation with methylamine with CN:

substituent: molecule; product; reaction enthalpy (kcal/mol)
H: N#CCC=O; CN=CCC#N + O; -6.8
trifluoromethyl: N#CCC(=O)C(F)(F)F; CN=C(CC#N)C(F)(F)F + O; -6.2
trimethylsilyl: C[Si](C)(C)C(=O)CC#N; CN=C(CC#N)[Si](C)(C)C + O; -3.2
cyanomethyl: N#CCC(=O)CC#N; CN=C(CC#N)CC#N + O; -2.8
4-cyanophenyl: N#CCC(=O)c1ccc(C#N)cc1; CN=C(CC#N)c1ccc(C#N)cc1 + O; -2.0
methyl: CC(=O)CC#N; CN=C(C)CC#N + O; -1.6
benzyl: N#CCC(=O)Cc1ccccc1; CN=C(CC#N)Cc1ccccc1 + O; -1.5